Conformers (computed, gas phase, atoms numbered as in the SMILES, hydrogens last, machine-learned potential, ±0.4 kJ/mol)

OCC[C@H]1C[C@H]2CCSC[C@@H]2CCN1:

conformer	shape	energy above the lowest (kJ/mol)
1	H15-O1-C2-C3 -47°; O1-C2-C3-C4 67°; C2-C3-C4-C5 169°; C5 on C6 equatorial; C12 on C11 equatorial; hydrogen bond O1-H···N14 1.98 Å	0.00
2	H15-O1-C2-C3 169°; O1-C2-C3-C4 -65°; C2-C3-C4-C5 169°; C5 on C6 equatorial; C12 on C11 equatorial	13.26
3	H15-O1-C2-C3 62°; O1-C2-C3-C4 -177°; C2-C3-C4-C5 175°; C5 on C6 equatorial; C12 on C11 equatorial	16.13
4	H15-O1-C2-C3 60°; O1-C2-C3-C4 55°; C2-C3-C4-C5 64°; C5 on C6 equatorial; C12 on C11 equatorial	16.33
5	H15-O1-C2-C3 178°; O1-C2-C3-C4 176°; C2-C3-C4-C5 69°; C5 on C6 equatorial; C12 on C11 equatorial	20.25

OCC[C@H]1C[C@@H]2CCSC[C@@H]2CCN1:

conformer	shape	energy above the lowest (kJ/mol)
1	H15-O1-C2-C3 38°; O1-C2-C3-C4 -75°; C2-C3-C4-C5 -75°; C5 on C6 equatorial; C12 on C11 axial; hydrogen bond O1-H···N14 2.00 Å	0.00
2	H15-O1-C2-C3 -68°; O1-C2-C3-C4 -64°; C2-C3-C4-C5 172°; C5 on C6 equatorial; C12 on C11 axial	2.92
3	H15-O1-C2-C3 -177°; O1-C2-C3-C4 -59°; C2-C3-C4-C5 172°; C5 on C6 equatorial; C12 on C11 axial	5.06
4	H15-O1-C2-C3 176°; O1-C2-C3-C4 53°; C2-C3-C4-C5 62°; C5 on C6 equatorial; C12 on C11 axial	7.08
5	H15-O1-C2-C3 58°; O1-C2-C3-C4 -180°; C2-C3-C4-C5 168°; C5 on C6 equatorial; C12 on C11 axial	8.71

OCC[C@H]1C[C@H]2OCCC[C@@H]12:

conformer	shape	energy above the lowest (kJ/mol)
1	H12-O1-C2-C3 60°; O1-C2-C3-C4 179°; C2-C3-C4-C5 -173°	0.00
2	H12-O1-C2-C3 -60°; O1-C2-C3-C4 -176°; C2-C3-C4-C5 71°	0.94
3	H12-O1-C2-C3 179°; O1-C2-C3-C4 -66°; C2-C3-C4-C5 74°	1.69
4	H12-O1-C2-C3 64°; O1-C2-C3-C4 64°; C2-C3-C4-C5 80°	2.55
5	H12-O1-C2-C3 60°; O1-C2-C3-C4 -180°; C2-C3-C4-C5 79°	2.70

OCC[C@H]1C[C@@H]2OCCC[C@@H]12:

conformer	shape	energy above the lowest (kJ/mol)
1	H12-O1-C2-C3 177°; O1-C2-C3-C4 -65°; C2-C3-C4-C5 -177°; C5 on C6 equatorial; C4 on C11 equatorial	0.00
2	H12-O1-C2-C3 -62°; O1-C2-C3-C4 -176°; C2-C3-C4-C5 -176°; C5 on C6 equatorial; C4 on C11 equatorial	1.10
3	H12-O1-C2-C3 178°; O1-C2-C3-C4 179°; C2-C3-C4-C5 76°; C5 on C6 equatorial; C4 on C11 equatorial	1.27
4	H12-O1-C2-C3 63°; O1-C2-C3-C4 61°; C2-C3-C4-C5 78°; C5 on C6 equatorial; C4 on C11 equatorial	1.34
5	H12-O1-C2-C3 -59°; O1-C2-C3-C4 67°; C2-C3-C4-C5 174°; C5 on C6 equatorial; C4 on C11 equatorial	1.55

OCC[C@H]1C[C@H]2S[C@H](SCc3ncon3)S[C@@H]12:

conformer	shape	energy above the lowest (kJ/mol)
1	H18-O1-C2-C3 62°; O1-C2-C3-C4 56°; C2-C3-C4-C5 179°; S7-C8-S9-C10 -180°; C8-S9-C10-C11 -77°	0.00
2	H18-O1-C2-C3 179°; O1-C2-C3-C4 62°; C2-C3-C4-C5 67°; S7-C8-S9-C10 58°; C8-S9-C10-C11 73°	4.27
3	H18-O1-C2-C3 -56°; O1-C2-C3-C4 -74°; C2-C3-C4-C5 56°; S7-C8-S9-C10 153°; C8-S9-C10-C11 -72°	5.72
4	H18-O1-C2-C3 61°; O1-C2-C3-C4 178°; C2-C3-C4-C5 -173°; S7-C8-S9-C10 176°; C8-S9-C10-C11 -72°	6.65
5	H18-O1-C2-C3 179°; O1-C2-C3-C4 -60°; C2-C3-C4-C5 -174°; S7-C8-S9-C10 108°; C8-S9-C10-C11 -60°	9.69

OCC[C@H]1C[C@H]2S[C@@H](SCc3ncon3)S[C@H]12:

conformer	shape	energy above the lowest (kJ/mol)
1	H18-O1-C2-C3 62°; O1-C2-C3-C4 58°; C2-C3-C4-C5 -176°; S7-C8-S9-C10 63°; C8-S9-C10-C11 74°	0.00
2	H18-O1-C2-C3 176°; O1-C2-C3-C4 -62°; C2-C3-C4-C5 -167°; S7-C8-S9-C10 -171°; C8-S9-C10-C11 71°	5.05
3	H18-O1-C2-C3 61°; O1-C2-C3-C4 58°; C2-C3-C4-C5 -174°; S7-C8-S9-C10 80°; C8-S9-C10-C11 -70°	7.53
4	H18-O1-C2-C3 -164°; O1-C2-C3-C4 67°; C2-C3-C4-C5 -177°; S7-C8-S9-C10 61°; C8-S9-C10-C11 72°	9.98
5	H18-O1-C2-C3 175°; O1-C2-C3-C4 -62°; C2-C3-C4-C5 -168°; S7-C8-S9-C10 75°; C8-S9-C10-C11 -77°	12.35